Effects of one substituent, computed (gas phase, 298.15 K, from a machine-learned potential, ±2 kJ/mol)

Bond dissociation enthalpy

substituent: molecule; product; bond dissociation enthalpy (kJ/mol)
- methylthio: CSCNC(=O)NCC=O; [CH2]SC + [NH]C(=O)NCC=O; 351.1
- acetyl: CC(=O)CNC(=O)NCC=O; [CH2]C(C)=O + [NH]C(=O)NCC=O; 364.8
- carboxy: O=CCNC(=O)NCC(=O)O; [NH]C(=O)NCC=O + [CH2]C(=O)O; 366.4
- carbamoyl: NC(=O)CNC(=O)NCC=O; [CH2]C(N)=O + [NH]C(=O)NCC=O; 376.2
- acetamido: CC(=O)NCNC(=O)NCC=O; [CH2]NC(C)=O + [NH]C(=O)NCC=O; 378.2
- bromo: O=CCNC(=O)NCBr; [NH]C(=O)NCC=O + [CH2]Br; 386.8
- aminomethyl: NCCNC(=O)NCC=O; [CH2]CN + [NH]C(=O)NCC=O; 395.3
- hydroxymethyl: O=CCNC(=O)NCCO; [NH]C(=O)NCC=O + [CH2]CO; 395.6

- nitro: O=C(Cc1ccc(Cl)cc1)C(=O)C[N+](=O)[O-]; O=C([CH]c1ccc(Cl)cc1)C(=O)C[N+](=O)[O-] + [H]; 340.1
- carboxy: O=C(O)CC(=O)C(=O)Cc1ccc(Cl)cc1; O=C(O)CC(=O)C(=O)[CH]c1ccc(Cl)cc1 + [H]; 342.6
- H: CC(=O)C(=O)Cc1ccc(Cl)cc1; CC(=O)C(=O)[CH]c1ccc(Cl)cc1 + [H]; 342.8
- dimethylamino: CN(C)CC(=O)C(=O)Cc1ccc(Cl)cc1; CN(C)CC(=O)C(=O)[CH]c1ccc(Cl)cc1 + [H]; 344.8
- cyclopropyl: O=C(Cc1ccc(Cl)cc1)C(=O)CC1CC1; O=C([CH]c1ccc(Cl)cc1)C(=O)CC1CC1 + [H]; 349.3
- tert-butyl: CC(C)(C)CC(=O)C(=O)Cc1ccc(Cl)cc1; CC(C)(C)CC(=O)C(=O)[CH]c1ccc(Cl)cc1 + [H]; 349.3

Deprotonation enthalpy

substituent: molecule; product; deprotonation enthalpy (kJ/mol)
- bromo: O=Cc1ccc2nc(Br)[nH]c2c1; O=Cc1ccc2nc(Br)[n-]c2c1; 1347.2
- mercapto: O=Cc1ccc2nc(S)[nH]c2c1; O=Cc1ccc2nc(S)[n-]c2c1; 1360.3
- ethynyl: C#Cc1nc2ccc(C=O)cc2[nH]1; C#Cc1nc2ccc(C=O)cc2[n-]1; 1363.8
- phenyl: O=Cc1ccc2nc(-c3ccccc3)[nH]c2c1; O=Cc1ccc2nc(-c3ccccc3)[n-]c2c1; 1365.5
- acetyl: CC(=O)c1nc2ccc(C=O)cc2[nH]1; CC(=O)c1nc2ccc(C=O)cc2[n-]1; 1372.5
- carbamoyl: NC(=O)c1nc2ccc(C=O)cc2[nH]1; NC(=O)c1nc2ccc(C=O)cc2[n-]1; 1373.9
- methoxy: COc1nc2ccc(C=O)cc2[nH]1; COc1nc2ccc(C=O)cc2[n-]1; 1383.7
- aminomethyl: NCc1nc2ccc(C=O)cc2[nH]1; NCc1nc2ccc(C=O)cc2[n-]1; 1384.7